Heats of reaction (computed, isolated molecules, 298.15 K, ±4 kJ/mol)

reaction: type; ΔH (kJ/mol); ΔG (kJ/mol)
C#Cc1ccc2cc(NC(C)=O)oc2c1 + O[N+](=O)[O-] → C#Cc1ccc2cc(NC(C)=O)oc2c1[N+](=O)[O-] + O: nitration of the aromatic ring with nitric acid; -89.8; -85.5
C#Cc1ccc2cc(OC(C)=O)oc2c1 + C → C#Cc1ccc2cc(OC=O)oc2c1 + CC: exchange of groups with methane; 44.9; 43.8
C#Cc1ccc2cc(SC)oc2c1 + O[N+](=O)[O-] → C#Cc1ccc2cc(SC)oc2c1[N+](=O)[O-] + O: nitration of the aromatic ring with nitric acid; -91.8; -86.1
C#Cc1ccc2ccoc2c1 + O[N+](=O)[O-] → C#Cc1ccc2ccoc2c1[N+](=O)[O-] + O: nitration of the aromatic ring with nitric acid; -87.6; -83.5
C=Cc1cc2ccc(-c3ccccc3)cc2o1 + Br → BrCCc1cc2ccc(-c3ccccc3)cc2o1: addition of hydrogen bromide to the C=C bond; -56.9; -12.8
C=Cc1cc2ccc(Br)cc2o1 + O → CC(O)c1cc2ccc(Br)cc2o1: addition of water to the C=C bond; -32.1; 13.8
C=Cc1cc2ccc(C#N)cc2o1 + Br → CC(Br)c1cc2ccc(C#N)cc2o1: addition of hydrogen bromide to the C=C bond; -59.1; -13.9